**Effects of one substituent (computed, gas phase, 298.15 K, from a machine-learned potential, ±0.5 kcal/mol)**

Bond dissociation enthalpy:

substituent: molecule | product | bond dissociation enthalpy (kcal/mol)
vinyl: C=CC(C)CCOC(C)=O | C=C[C](C)CCOC(C)=O + [H] | 83.1
formyl: CC(=O)OCCC(C)C=O | C[C](C=O)CCOC(C)=O + [H] | 86.3
carboxy: CC(=O)OCCC(C)C(=O)O | C[C](CCOC(C)=O)C(=O)O + [H] | 90.6
acetamido: CC(=O)NC(C)CCOC(C)=O | C[C](CCOC(C)=O)NC(C)=O + [H] | 95.7
fluoro: CC(=O)OCCC(C)F | C[C](F)CCOC(C)=O + [H] | 98.4

Deprotonation enthalpy:

substituent: molecule | product | deprotonation enthalpy (kcal/mol)
fluoro: N#CCCC(N)(O)F | N#CCCC(N)([O-])F | 340.8
hydroxy: N#CCCC(N)(O)O | N#CCCC(N)([O-])O | 349.2
acetyl: CC(=O)C(N)(O)CCC#N | CC(=O)C(N)([O-])CCC#N | 350.2
ethyl: CCC(N)(O)CCC#N | CCC(N)([O-])CCC#N | 356.8
H: N#CCCC(N)O | N#CCCC(N)[O-] | 357.9

substituent: molecule | product | deprotonation enthalpy (kcal/mol)
carboxy: CCc1cc(C(=O)O)n[nH]1 | CCc1cc(C(=O)O)n[n-]1 | 334.1
methylsulfonyl: CCc1cc(S(C)(=O)=O)n[nH]1 | CCc1cc(S(C)(=O)=O)n[n-]1 | 334.6
fluoro: CCc1cc(F)n[nH]1 | CCc1cc(F)n[n-]1 | 348.2
benzyl: CCc1cc(Cc2ccccc2)n[nH]1 | CCc1cc(Cc2ccccc2)n[n-]1 | 350.6
H: CCc1ccn[nH]1 | CCc1ccn[n-]1 | 354.3